**Reaction energies (calculated, gas phase, 298.15 K, from a machine-learned potential, ±3 kJ/mol)**

reaction: reaction enthalpy (kJ/mol)
CN(C)C=C(CC#N)C1CC1 + 1,3-butadiene, C=CC=C = CN(C)C1CC=CCC1(CC#N)C1CC1: -145
CN(C)C=C(CC#N)C1CC1 + hydrogen chloride, Cl = CN(C)CC(Cl)(CC#N)C1CC1: -57
CN(C)C=C(CC#N)C1CC1 + hydrogen, [H][H] = CN(C)CC(CC#N)C1CC1: -116
CN(C)C=C(CC#N)C1CC1 + chlorine, ClCl = CN(C)C=C(C(Cl)C#N)C1CC1 + hydrogen chloride, Cl: -104
CN(C)C=C(CC#N)C1CC1 + methane, C = CCC#N + CN(C)C=CC1CC1: 10
CN(C)C=C(CC#N)C1CC1 + hydrogen, [H][H] = CCCC(=CN(C)C)CC#N: -150
CN(C)C=C(CC#N)C1CC1 + water, O = CN(C)C=C(CC(N)=O)C1CC1: -76
CN(C)C=C(CC#N)C1CC1 + chlorine, ClCl = CN(C=C(CC#N)C1CC1)CCl + hydrogen chloride, Cl: -136
CN(C)C=C(CO)C1CC1 + hydrogen bromide, Br = CN(C)CC(Br)(CO)C1CC1: -66
CN(C)C=C(CO)C1CC1 + hydrogen, [H][H] = CN(C)CC(CO)C1CC1: -122
CN(C)C=C(CO)C1CC1 + methane, C = ethanol, CCO + CN(C)C=CC1CC1: 12
CN(C)C=C(CO)C1CC1 + 1,3-butadiene, C=CC=C = CN(C)C1CC=CCC1(CO)C1CC1: -139
CN(C)C=C(CO)C1CC1 + hydrogen, [H][H] = CC(C)C(=CN(C)C)CO: -153
CN(C)C=C(CO)C1CC1 + hydrogen, [H][H] = CCCC(=CN(C)C)CO: -151
CN(C)C=C(CO)C1CC1 = CN(C)C=C(C=O)C1CC1 + hydrogen, [H][H]: 43
CN(C)C=C(CO)C1CC1 + chlorine, ClCl = CN(C)C=C(CO)C1(Cl)CC1 + hydrogen chloride, Cl: -123